**Bonds broken and formed, computed (isolated molecules, 298.15 K, bond dissociation enthalpies in kcal/mol, ±0.5 kcal/mol)**

O=C(CO)C(O)Cl + hydrogen bromide (Br) -> O=C(CO)C(O)(Cl)Br + hydrogen ([H][H]); broken C-H in O=C(CO)C(O)Cl 82.1, Br-H in hydrogen bromide (Br) 87.2; formed C-Br in O=C(CO)C(O)(Cl)Br 48.6, H-H in hydrogen ([H][H]) 104.1; ΔH 169.3 - 152.7 = 16.6 kcal/mol